Calculated effects of one substituent (isolated molecules, 298.15 K, machine-learned potential, ±0.6 kcal/mol)

Bond dissociation enthalpy:

substituent: molecule, product, bond dissociation enthalpy (kcal/mol)
- carboxy: CC(=O)c1cccc(CCC(=O)O)c1, CC(=O)c1[c]c(CCC(=O)O)ccc1 + [H], 112.0
- aminomethyl: CC(=O)c1cccc(CCCN)c1, CC(=O)c1[c]c(CCCN)ccc1 + [H], 112.4
- vinyl: C=CCCc1cccc(C(C)=O)c1, C=CCCc1[c]c(C(C)=O)ccc1 + [H], 111.5
- bromo: CC(=O)c1cccc(CCBr)c1, CC(=O)c1[c]c(CCBr)ccc1 + [H], 112.0
- hydroxy: CC(=O)c1cccc(CCO)c1, CC(=O)c1[c]c(CCO)ccc1 + [H], 111.8

substituent: molecule, product, bond dissociation enthalpy (kcal/mol)
- cyclopropyl: C=Cc1cccc2cc(C3CC3)[nH]c12, C=Cc1c[c]cc2cc(C3CC3)[nH]c12 + [H], 113.0
- formyl: C=Cc1cccc2cc(C=O)[nH]c12, C=Cc1c[c]cc2cc(C=O)[nH]c12 + [H], 113.2
- aminomethyl: C=Cc1cccc2cc(CN)[nH]c12, C=Cc1c[c]cc2cc(CN)[nH]c12 + [H], 113.0
- methylsulfonyl: C=Cc1cccc2cc(S(C)(=O)=O)[nH]c12, C=Cc1c[c]cc2cc(S(C)(=O)=O)[nH]c12 + [H], 113.4
- hydroxy: C=Cc1cccc2cc(O)[nH]c12, C=Cc1c[c]cc2cc(O)[nH]c12 + [H], 113.0

Proton affinity:

substituent: molecule, product, proton affinity (kcal/mol)
- isopropenyl: C=C(C)C(CO)CCC#N, C=C(C)C(C[OH2+])CCC#N, 199.6
- H: N#CCCCCO, N#CCCCC[OH2+], 197.7
- 4-aminophenyl: N#CCCC(CO)c1ccc(N)cc1, N#CCCC(C[OH2+])c1ccc(N)cc1, 203.3
- dihydroxyboryl: N#CCCC(CO)B(O)O, N#CCCC(C[OH2+])B(O)O, 204.4
- methoxy: COC(CO)CCC#N, COC(C[OH2+])CCC#N, 202.4